# Computed reaction enthalpies from bond strengths (gas phase, 298.15 K, bond dissociation enthalpies in kcal/mol, ±0.5 kcal/mol)

CC(CCl)CC#N + S -> SCCl + CCCC#N: ΔH 8.6 kcal/mol
  broken: C-C in CC(CCl)CC#N 89.0, S-H in S 90.9
  formed: C-S in SCCl 71.1, C-H in CCCC#N 100.2

CC(CCl)CC(N)=O + CCl -> CCCl + CC(Cl)CC(N)=O: ΔH -1.9 kcal/mol
  broken: C-C in CC(CCl)CC(N)=O 88.7, C-Cl in CCl 83.6
  formed: C-C in CCCl 89.2, C-Cl in CC(Cl)CC(N)=O 85.0

CC(CCl)CCO + S -> CC(CCl)CCS + O: ΔH -7.7 kcal/mol
  broken: C-O in CC(CCl)CCO 94.4, S-H in S 90.9
  formed: C-S in CC(CCl)CCS 74.4, O-H in O 118.6

CC(CCl)CCl + ClCl -> ClCC(CCl)CCl + Cl: ΔH -27.4 kcal/mol
  broken: C-H in CC(CCl)CCl 102.1, Cl-Cl in ClCl 57.8
  formed: C-Cl in ClCC(CCl)CCl 84.3, H-Cl in Cl 103.0

CC(CCl)C[N+](=O)[O-] + [H][H] -> CC(C)C[N+](=O)[O-] + Cl: ΔH -16.3 kcal/mol
  broken: C-Cl in CC(CCl)C[N+](=O)[O-] 84.7, H-H in [H][H] 104.1
  formed: C-H in CC(C)C[N+](=O)[O-] 102.1, Cl-H in Cl 103.0

CC(CF)CC(C)(C)C + CCl -> C + CC(C)(C)CC(C)(Cl)CF: ΔH -5.9 kcal/mol
  broken: H-C in CC(CF)CC(C)(C)C 95.0, C-Cl in CCl 83.6
  formed: H-C in C 104.7, C-Cl in CC(C)(C)CC(C)(Cl)CF 79.8

CC(CF)CC(F)(F)F + [H][H] -> CC(C)CC(F)(F)F + F: ΔH -20.9 kcal/mol
  broken: C-F in CC(CF)CC(F)(F)F 113.4, H-H in [H][H] 104.1
  formed: C-H in CC(C)CC(F)(F)F 102.1, F-H in F 136.3

CC(CF)CC(N)=O + O -> CC(O)CF + CC(N)=O: ΔH 9.8 kcal/mol
  broken: C-C in CC(CF)CC(N)=O 86.5, O-H in O 118.6
  formed: C-O in CC(O)CF 96.8, C-H in CC(N)=O 98.5

CC(CF)CCl + S -> SCCl + CCCF: ΔH 8.3 kcal/mol
  broken: C-C in CC(CF)CCl 88.2, S-H in S 90.9
  formed: C-S in SCCl 71.1, C-H in CCCF 99.7